# Reaction thermochemistry (computed, isolated molecules, 298.15 K, ±3 kJ/mol)

| reaction | type | ΔH (kJ/mol) | ΔG (kJ/mol) |
| --- | --- | --- | --- |
| OCCc1nnc(Cl)o1 + methane, C → ethanol, CCO + Cc1nnc(Cl)o1 | exchange of groups with methane | 17.3 | 5.5 |